## Conformers of C[C@H](CF)[C@@]1(S(C)(=O)=O)CC[C@](N)([Si](C)(C)C)C1, computed (gas phase, atoms numbered as in the SMILES, hydrogens last, ±0.004 eV)

conformer: shape, energy above the lowest (eV)
- 1: C1-C2-C3-F4 156°; C1-C2-C5-S6 -74°; C2-C5-S6-C7 -61°; C11-C12-N13-H32 173°; C11-C12-Si14-C15 -54°, 0.000
- 2: C1-C2-C3-F4 66°; C1-C2-C5-S6 -58°; C2-C5-S6-C7 -50°; C11-C12-N13-H32 -63°; C11-C12-Si14-C15 -173°, 0.046
- 3: C1-C2-C3-F4 161°; C1-C2-C5-S6 -75°; C2-C5-S6-C7 177°; C11-C12-N13-H32 166°; C11-C12-Si14-C15 62°, 0.073
- 4: C1-C2-C3-F4 71°; C1-C2-C5-S6 53°; C2-C5-S6-C7 55°; C11-C12-N13-H32 -66°; C11-C12-Si14-C15 -178°, 0.086
- 5: C1-C2-C3-F4 -62°; C1-C2-C5-S6 177°; C2-C5-S6-C7 165°; C11-C12-N13-H32 171°; C11-C12-Si14-C15 -58°, 0.097